Isomers (computed, isolated molecules, 298.15 K, ±0.2 kcal/mol)

C4H8N2O

isomer        relative enthalpy (kcal/mol)
CO/C=C/C=N/N  0.0
CO/C=C/C=N\N  1.0
CO/C=C\C=N\N  1.6
CO/C=C\C=N/N  2.9

C9H11F2N3O2

isomer                                   relative enthalpy (kcal/mol)
C[C@@H](C(=O)O)[C@@H](C)c1ncc(C(F)F)nn1  0.0
C[C@H](C(=O)O)[C@@H](C)c1ncc(C(F)F)nn1   0.6